Vibrations (calculated, isolated molecules, harmonic)

CC(C)CC(=O)/C=C(\O)C(N)=O, C8H13NO3:

Frequencies (harmonic, cm-1): 31, 44, 60, 86, 142, 162, 196, 228, 249, 286, 287, 314, 364, 380, 406, 442, 488, 531, 566, 630, 654, 722, 790, 840, 865, 888, 899, 935, 937, 954, 974, 983, 1089, 1103, 1134, 1149, 1201, 1228, 1267, 1305, 1369, 1376, 1379, 1410, 1419, 1427, 1448, 1479, 1492, 1501, 1512, 1515, 1612, 1657, 1702, 1775, 3029, 3030, 3033, 3041, 3102, 3104, 3110, 3114, 3117, 3154, 3236, 3610, 3751
Zero-point energy: 130.5 kcal/mol
Entropy at 298.15 K (vibrations below 60 cm^-1 counted as 60): 476.7 J/(mol K)
Rotational constants (GHz): 1.812, 0.438, 0.389

CC(C)CC(=O)/C=C(\O)CCO, C9H16O3:

Frequencies (harmonic, cm-1): 22, 31, 72, 86, 129, 147, 162, 227, 233, 251, 268, 304, 346, 381, 412, 436, 444, 478, 527, 586, 708, 741, 793, 845, 866, 891, 910, 934, 958, 973, 982, 983, 997, 1075, 1101, 1120, 1129, 1180, 1206, 1217, 1222, 1231, 1258, 1324, 1364, 1372, 1391, 1397, 1406, 1412, 1423, 1448, 1456, 1469, 1475, 1495, 1501, 1512, 1519, 1521, 1658, 1695, 3007, 3015, 3026, 3028, 3052, 3053, 3066, 3097, 3104, 3106, 3112, 3112, 3121, 3125, 3222, 3808
Zero-point energy: 152.6 kcal/mol
Entropy at 298.15 K (vibrations below 60 cm^-1 counted as 60): 483.2 J/(mol K)
Rotational constants (GHz): 2.931, 0.327, 0.314

CC(C)CC(=O)/C=C(/O)CO, C8H14O3:

Frequencies (harmonic, cm-1): 27, 36, 85, 106, 140, 175, 215, 228, 231, 260, 263, 337, 352, 397, 407, 428, 506, 583, 627, 727, 744, 834, 838, 859, 900, 932, 949, 978, 982, 999, 1060, 1088, 1124, 1175, 1197, 1207, 1258, 1273, 1296, 1341, 1354, 1372, 1383, 1404, 1408, 1420, 1456, 1467, 1474, 1495, 1500, 1511, 1520, 1661, 1735, 3012, 3024, 3027, 3046, 3060, 3092, 3095, 3102, 3109, 3128, 3142, 3195, 3646, 3875
Zero-point energy: 134.2 kcal/mol
Entropy at 298.15 K (vibrations below 60 cm^-1 counted as 60): 465.7 J/(mol K)
Rotational constants (GHz): 2.912, 0.432, 0.400

CC(C)CC(=O)/C=C(\O)CO, C8H14O3:

Frequencies (harmonic, cm-1): 23, 62, 91, 109, 141, 163, 189, 230, 254, 281, 292, 310, 369, 406, 433, 486, 532, 553, 628, 748, 811, 846, 893, 930, 935, 948, 957, 982, 990, 999, 1114, 1118, 1128, 1177, 1207, 1216, 1225, 1258, 1322, 1363, 1372, 1397, 1403, 1406, 1420, 1430, 1456, 1474, 1492, 1495, 1501, 1512, 1520, 1656, 1696, 3015, 3026, 3028, 3038, 3051, 3065, 3097, 3102, 3104, 3112, 3126, 3188, 3234, 3846
Zero-point energy: 134.4 kcal/mol
Entropy at 298.15 K (vibrations below 60 cm^-1 counted as 60): 462.4 J/(mol K)
Rotational constants (GHz): 2.409, 0.460, 0.415

CC(C)CC(=O)/C=C(/O)[S@@](C)=O, C8H14O3S:

Frequencies (harmonic, cm-1): 30, 41, 80, 106, 143, 172, 182, 197, 226, 231, 260, 263, 331, 344, 357, 370, 406, 427, 552, 575, 601, 612, 695, 740, 819, 849, 862, 898, 933, 949, 962, 982, 986, 994, 1036, 1081, 1124, 1176, 1207, 1225, 1257, 1299, 1324, 1358, 1374, 1406, 1417, 1424, 1454, 1460, 1471, 1495, 1501, 1502, 1512, 1521, 1639, 1726, 3011, 3026, 3028, 3046, 3059, 3060, 3097, 3104, 3112, 3129, 3160, 3163, 3193, 3196
Zero-point energy: 133.7 kcal/mol
Entropy at 298.15 K (vibrations below 60 cm^-1 counted as 60): 489.3 J/(mol K)
Rotational constants (GHz): 1.912, 0.370, 0.347

CC(C)CC(=O)/C=C(/O)[SiH3], C7H14O2Si:

Frequencies (harmonic, cm-1): 30, 57, 76, 123, 179, 184, 229, 261, 264, 331, 343, 350, 404, 417, 435, 470, 583, 592, 633, 698, 719, 745, 842, 854, 890, 900, 934, 954, 983, 998, 1015, 1031, 1089, 1127, 1174, 1207, 1228, 1258, 1280, 1338, 1370, 1394, 1406, 1422, 1441, 1452, 1495, 1501, 1512, 1520, 1590, 1702, 2081, 2270, 2288, 3013, 3026, 3028, 3048, 3062, 3097, 3104, 3113, 3127, 3199, 3755
Zero-point energy: 123.3 kcal/mol
Entropy at 298.15 K (vibrations below 60 cm^-1 counted as 60): 453.7 J/(mol K)
Rotational constants (GHz): 2.534, 0.523, 0.468